Conformers (calculated, gas phase, atoms numbered as in the SMILES, hydrogens last, ±0.1 kcal/mol)

C=CCCC=C=Cc1ccc([N+](=O)[O-])cc1:

conformer,shape,energy above the lowest (kcal/mol)
1,C1-C2-C3-C4 -120°; C2-C3-C4-C5 65°; C3-C4-C5-C6 -119°; C6-C7-C8-C9 0°; C10-C11-N12-O13 180°,0.00
2,C1-C2-C3-C4 124°; C2-C3-C4-C5 -72°; C3-C4-C5-C6 -11°; C6-C7-C8-C9 -177°; C10-C11-N12-O13 179°,0.03
3,C1-C2-C3-C4 -117°; C2-C3-C4-C5 65°; C3-C4-C5-C6 119°; C6-C7-C8-C9 -2°; C10-C11-N12-O13 -179°,0.76
4,C1-C2-C3-C4 120°; C2-C3-C4-C5 -180°; C3-C4-C5-C6 -114°; C6-C7-C8-C9 -1°; C10-C11-N12-O13 180°,1.04

CC#CC=C=CCCC(C)=O:

conformer,shape,energy above the lowest (kcal/mol)
1,C5-C6-C7-C8 -6°; C6-C7-C8-C9 -71°; C7-C8-C9-C10 154°,0.00
2,C5-C6-C7-C8 2°; C6-C7-C8-C9 -180°; C7-C8-C9-C10 -179°,0.84
3,C5-C6-C7-C8 112°; C6-C7-C8-C9 67°; C7-C8-C9-C10 -171°,1.21
4,C5-C6-C7-C8 -66°; C6-C7-C8-C9 -65°; C7-C8-C9-C10 164°,1.76
5,C5-C6-C7-C8 116°; C6-C7-C8-C9 -60°; C7-C8-C9-C10 -52°,2.17

CC#CC=C=CCCF:

conformer,shape,energy above the lowest (kcal/mol)
1,C5-C6-C7-C8 119°; C6-C7-C8-F9 62°,0.00
2,C5-C6-C7-C8 -115°; C6-C7-C8-F9 -62°,0.02
3,C5-C6-C7-C8 120°; C6-C7-C8-F9 62°,0.07
4,C5-C6-C7-C8 -106°; C6-C7-C8-F9 -175°,0.27
5,C5-C6-C7-C8 -123°; C6-C7-C8-F9 65°,0.64

18
CC#CC=C=CCCF conformer 1, 0.00 kcal/mol
C -2.398 -0.182 -3.452
C -1.772 0.485 -2.316
C -1.247 1.026 -1.372
C -0.657 1.694 -0.256
C 0.353 1.202 0.430
C 1.339 0.711 1.130
C 1.145 -0.196 2.315
C 1.784 -1.549 2.099
F 3.156 -1.394 1.945
H -3.334 -0.651 -3.155
H -2.611 0.529 -4.248
H -1.743 -0.954 -3.852
H -1.070 2.654 0.031
H 2.359 0.938 0.840
H 1.586 0.256 3.206
H 0.081 -0.339 2.503
H 1.405 -2.027 1.197
H 1.623 -2.202 2.956

18
CC#CC=C=CCCF conformer 2, 0.02 kcal/mol
C 3.290 2.212 1.399
C 2.327 1.763 0.401
C 1.528 1.384 -0.422
C 0.601 0.967 -1.425
C -0.160 -0.101 -1.310
C -0.925 -1.152 -1.200
C -2.293 -1.125 -0.574
C -2.352 -1.955 0.689
F -2.081 -3.283 0.386
H 2.788 2.486 2.326
H 3.837 3.082 1.040
H 4.010 1.426 1.622
H 0.538 1.563 -2.328
H -0.557 -2.110 -1.549
H -3.031 -1.514 -1.277
H -2.570 -0.100 -0.329
H -3.343 -1.918 1.139
H -1.607 -1.626 1.413

18
CC#CC=C=CCCF conformer 3, 0.07 kcal/mol
C -2.154 1.803 3.552
C -1.345 0.894 2.747
C -0.682 0.143 2.072
C 0.121 -0.760 1.311
C 0.092 -0.827 -0.003
C 0.073 -0.887 -1.307
C 0.973 -0.068 -2.192
C 1.855 -0.934 -3.061
F 1.064 -1.708 -3.902
H -1.785 1.840 4.576
H -2.123 2.811 3.143
H -3.192 1.477 3.576
H 0.783 -1.422 1.856
H -0.619 -1.564 -1.795
H 0.370 0.572 -2.839
H 1.608 0.576 -1.583
H 2.506 -0.329 -3.691
H 2.456 -1.616 -2.461

18
CC#CC=C=CCCF conformer 4, 0.27 kcal/mol
C -1.047 -3.277 -2.335
C -1.157 -2.391 -1.183
C -1.236 -1.655 -0.228
C -1.368 -0.801 0.908
C -0.433 0.040 1.293
C 0.481 0.888 1.682
C 0.580 2.303 1.177
C 1.745 2.434 0.219
F 1.889 3.761 -0.161
H -0.328 -2.887 -3.053
H -0.719 -4.269 -2.029
H -2.008 -3.378 -2.837
H -2.289 -0.858 1.477
H 1.237 0.550 2.384
H 0.737 2.987 2.012
H -0.339 2.590 0.671
H 2.679 2.119 0.684
H 1.576 1.845 -0.682

CC#CC=C=CCCO:

conformer,shape,energy above the lowest (kcal/mol)
1,C5-C6-C7-C8 8°; C6-C7-C8-O9 67°; C7-C8-O9-H19 -70°,0.00
2,C5-C6-C7-C8 -97°; C6-C7-C8-O9 66°; C7-C8-O9-H19 -51°,0.34
3,C5-C6-C7-C8 -112°; C6-C7-C8-O9 -175°; C7-C8-O9-H19 -65°,2.01
4,C5-C6-C7-C8 -118°; C6-C7-C8-O9 -179°; C7-C8-O9-H19 63°,2.21

19
CC#CC=C=CCCO conformer 1, 0.00 kcal/mol
C 1.444 3.670 -0.260
C 1.521 2.219 -0.126
C 1.585 1.017 -0.020
C 1.635 -0.401 0.143
C 0.770 -1.206 -0.440
C -0.156 -1.951 -0.980
C -1.477 -2.256 -0.320
C -1.725 -1.463 0.951
O -1.882 -0.076 0.714
H 0.893 3.943 -1.157
H 2.440 4.103 -0.326
H 0.937 4.108 0.598
H 2.403 -0.813 0.786
H 0.023 -2.370 -1.965
H -2.277 -2.043 -1.032
H -1.526 -3.325 -0.095
H -2.657 -1.794 1.404
H -0.920 -1.645 1.669
H -1.030 0.285 0.455

19
CC#CC=C=CCCO conformer 2, 0.34 kcal/mol
C -1.188 1.916 3.318
C -0.513 1.878 2.026
C 0.047 1.841 0.956
C 0.695 1.802 -0.316
C 1.070 0.672 -0.877
C 1.403 -0.465 -1.428
C 0.460 -1.303 -2.248
C -0.158 -2.401 -1.389
O -0.990 -1.876 -0.374
H -1.938 2.704 3.337
H -1.684 0.969 3.519
H -0.476 2.104 4.120
H 0.874 2.740 -0.828
H 2.389 -0.871 -1.223
H 1.000 -1.758 -3.080
H -0.338 -0.682 -2.653
H -0.794 -3.038 -2.000
H 0.633 -3.026 -0.960
H -0.491 -1.206 0.102

19
CC#CC=C=CCCO conformer 3, 2.01 kcal/mol
C -0.658 4.110 -2.270
C -0.903 2.973 -1.390
C -1.095 2.029 -0.661
C -1.366 0.918 0.194
C -0.428 0.177 0.745
C 0.503 -0.570 1.275
C 1.053 -1.812 0.629
C 0.648 -3.059 1.403
O 1.247 -4.234 0.887
H 0.353 4.489 -2.136
H -1.357 4.918 -2.059
H -0.778 3.823 -3.313
H -2.405 0.683 0.395
H 0.893 -0.299 2.251
H 0.692 -1.881 -0.398
H 2.143 -1.764 0.597
H 0.986 -2.983 2.436
H -0.442 -3.145 1.417
H 0.915 -4.375 -0.001

19
CC#CC=C=CCCO conformer 4, 2.21 kcal/mol
C 3.183 2.893 -2.080
C 2.113 2.444 -1.196
C 1.231 2.064 -0.463
C 0.179 1.662 0.415
C -0.041 0.411 0.759
C -0.266 -0.831 1.092
C -1.192 -1.751 0.346
C -2.337 -2.217 1.233
O -3.212 -3.109 0.565
H 3.498 2.089 -2.742
H 4.047 3.219 -1.504
H 2.849 3.728 -2.693
H -0.461 2.438 0.818
H 0.235 -1.228 1.970
H -0.630 -2.626 0.004
H -1.593 -1.252 -0.534
H -2.947 -1.365 1.526
H -1.940 -2.670 2.148
H -2.718 -3.898 0.336

CC#CC=C=CC[S@](C)=O:

conformer,shape,energy above the lowest (kcal/mol)
1,C5-C6-C7-S8 104°; C6-C7-S8-C9 -73°,0.00
2,C5-C6-C7-S8 -120°; C6-C7-S8-C9 63°,0.29
3,C5-C6-C7-S8 118°; C6-C7-S8-C9 174°,1.02
4,C5-C6-C7-S8 117°; C6-C7-S8-C9 174°,1.08
5,C5-C6-C7-S8 116°; C6-C7-S8-C9 174°,1.08

CC#CC=C=CCc1ccc(C)cc1:

conformer,shape,energy above the lowest (kcal/mol)
1,C5-C6-C7-C8 113°; C6-C7-C8-C9 -57°,0.00
2,C5-C6-C7-C8 -120°; C6-C7-C8-C9 -109°,0.27
3,C5-C6-C7-C8 -120°; C6-C7-C8-C9 -106°,0.28
4,C5-C6-C7-C8 -118°; C6-C7-C8-C9 72°,0.29
5,C5-C6-C7-C8 -117°; C6-C7-C8-C9 79°,0.35